# Conformers, computed (gas phase, atoms numbered as in the SMILES, hydrogens last, ±0.1 kcal/mol)

## OCC[C@H]1CSCCC[C@@H]2NCC[C@@H]12

conformer	shape	energy above the lowest (kcal/mol)
1	H15-O1-C2-C3 75°; O1-C2-C3-C4 -88°; C2-C3-C4-C5 -70°; hydrogen bond O1-H···N11 1.83 Å	0.00
2	H15-O1-C2-C3 -29°; O1-C2-C3-C4 -58°; C2-C3-C4-C5 -37°; hydrogen bond O1-H···N11 1.96 Å	1.74
3	H15-O1-C2-C3 178°; O1-C2-C3-C4 61°; C2-C3-C4-C5 69°	1.97
4	H15-O1-C2-C3 178°; O1-C2-C3-C4 176°; C2-C3-C4-C5 69°	2.21
5	H15-O1-C2-C3 -66°; O1-C2-C3-C4 68°; C2-C3-C4-C5 73°	2.32

## OCC[C@H]1Cc2[nH]nnc21

conformer	shape	energy above the lowest (kcal/mol)
1	H11-O1-C2-C3 -68°; O1-C2-C3-C4 77°; C2-C3-C4-C5 -162°; hydrogen bond O1-H···N9 2.24 Å	0.00
2	H11-O1-C2-C3 170°; O1-C2-C3-C4 -65°; C2-C3-C4-C5 -167°	0.61
3	H11-O1-C2-C3 -179°; O1-C2-C3-C4 -62°; C2-C3-C4-C5 78°	0.96
4	H11-O1-C2-C3 89°; O1-C2-C3-C4 -61°; C2-C3-C4-C5 -162°	1.05
5	H11-O1-C2-C3 67°; O1-C2-C3-C4 -81°; C2-C3-C4-C5 -67°	1.07